Bond lengths and angles (calculated, gas phase, atoms numbered as in the SMILES, hydrogens last)

CCO[C@H]1CC[C@H]2CCNC[C@@]21N(C)C

bond	length (Å)
C1-C2	1.509
C2-O3	1.415
O3-C4	1.410
C4-C5	1.548
C5-C6	1.547
C6-C7	1.533
C7-C8	1.514
C8-C9	1.538
C9-N10	1.464
N10-C11	1.460
C11-C12	1.538
C12-N13	1.472
N13-C14	1.461
N13-C15	1.451
C12-C4	1.541
C12-C7	1.545

angle	value (degrees)
C1-C2-O3	108.1
C2-O3-C4	112.8
O3-C4-C5	114.2
O3-C4-C12	111.8
C5-C4-C12	106.2
C4-C5-C6	106.4
C5-C6-C7	103.9
C6-C7-C8	122.5
C6-C7-C12	107.8
C8-C7-C12	111.2
C7-C8-C9	107.2
C8-C9-N10	115.4
C9-N10-C11	112.8
N10-C11-C12	111.8

CCO[C@H]1CC[C@@H]2CCNC[C@@]21N(C)C

bond	length (Å)
C1-C2	1.509
C2-O3	1.413
O3-C4	1.420
C4-C5	1.535
C5-C6	1.545
C6-C7	1.538
C7-C8	1.527
C8-C9	1.527
C9-N10	1.460
N10-C11	1.454
C11-C12	1.544
C12-N13	1.468
N13-C14	1.455
N13-C15	1.457
C12-C4	1.539
C12-C7	1.542

angle	value (degrees)
C1-C2-O3	108.3
C2-O3-C4	112.8
O3-C4-C5	111.1
O3-C4-C12	108.2
C5-C4-C12	104.6
C4-C5-C6	105.9
C5-C6-C7	106.3
C6-C7-C8	114.4
C6-C7-C12	103.7
C8-C7-C12	113.2
C7-C8-C9	112.1
C8-C9-N10	113.3
C9-N10-C11	110.7
N10-C11-C12	113.5

CCO[C@H]1CC[C@@H]2CCS[C@H]3CNCN[C@]23OC1

bond	length (Å)
C1-C2	1.509
C2-O3	1.415
O3-C4	1.415
C4-C5	1.521
C5-C6	1.535
C6-C7	1.526
C7-C8	1.528
C8-C9	1.533
C9-S10	1.829
S10-C11	1.801
C11-C12	1.517
C12-N13	1.466
N13-C14	1.461
C14-N15	1.454
N15-C16	1.464
C16-O17	1.418
O17-C18	1.415
C18-C4	1.530
C16-C7	1.543
C16-C11	1.538

angle	value (degrees)
C1-C2-O3	107.8
C2-O3-C4	114.4
O3-C4-C5	108.0
O3-C4-C18	115.0
C5-C4-C18	114.0
C4-C5-C6	115.8
C5-C6-C7	116.1
C6-C7-C8	111.5
C6-C7-C16	115.0
C8-C7-C16	112.2
C7-C8-C9	112.4
C8-C9-S10	113.3
C9-S10-C11	95.7
S10-C11-C12	114.6

CCO[C@H]1CC[C@H]2CCSSC[C@H]2[C@H]1NC

bond	length (Å)
C1-C2	1.509
C2-O3	1.416
O3-C4	1.425
C4-C5	1.524
C5-C6	1.525
C6-C7	1.526
C7-C8	1.539
C8-C9	1.522
C9-S10	1.825
S10-S11	2.025
S11-C12	1.814
C12-C13	1.526
C13-C14	1.552
C14-N15	1.452
N15-C16	1.451
C14-C4	1.526
C13-C7	1.541

angle	value (degrees)
C1-C2-O3	108.1
C2-O3-C4	113.4
O3-C4-C5	111.4
O3-C4-C14	107.8
C5-C4-C14	112.1
C4-C5-C6	112.3
C5-C6-C7	110.1
C6-C7-C8	114.4
C6-C7-C13	111.3
C8-C7-C13	115.6
C7-C8-C9	118.8
C8-C9-S10	116.6
C9-S10-S11	104.6
S10-S11-C12	100.8

CCO[C@H]1CC[C@@H]2CCSSC[C@H]2[C@H]1NC

bond	length (Å)
C1-C2	1.509
C2-O3	1.416
O3-C4	1.417
C4-C5	1.513
C5-C6	1.518
C6-C7	1.533
C7-C8	1.541
C8-C9	1.519
C9-S10	1.823
S10-S11	2.026
S11-C12	1.814
C12-C13	1.527
C13-C14	1.548
C14-N15	1.465
N15-C16	1.458
C14-C4	1.532
C13-C7	1.541

angle	value (degrees)
C1-C2-O3	107.9
C2-O3-C4	114.2
O3-C4-C5	107.4
O3-C4-C14	112.0
C5-C4-C14	110.8
C4-C5-C6	110.0
C5-C6-C7	114.0
C6-C7-C8	107.3
C6-C7-C13	109.6
C8-C7-C13	113.6
C7-C8-C9	116.9
C8-C9-S10	114.8
C9-S10-S11	103.3
S10-S11-C12	100.5

CCO[C@H]1CC[C@@H]2CCSSC[C@H]2[C@@H]1NC

bond	length (Å)
C1-C2	1.509
C2-O3	1.415
O3-C4	1.417
C4-C5	1.519
C5-C6	1.522
C6-C7	1.528
C7-C8	1.540
C8-C9	1.527
C9-S10	1.810
S10-S11	2.038
S11-C12	1.817
C12-C13	1.532
C13-C14	1.538
C14-N15	1.460
N15-C16	1.456
C14-C4	1.530
C13-C7	1.537

angle	value (degrees)
C1-C2-O3	108.0
C2-O3-C4	114.1
O3-C4-C5	112.7
O3-C4-C14	106.5
C5-C4-C14	111.0
C4-C5-C6	110.6
C5-C6-C7	111.6
C6-C7-C8	110.8
C6-C7-C13	109.7
C8-C7-C13	114.4
C7-C8-C9	114.1
C8-C9-S10	115.3
C9-S10-S11	103.7
S10-S11-C12	100.7